# Geometry and vibrations (calculated, gas phase, Å, at the energy minimum)

## CN(C)CC(=O)CC=[N+]=[N-], C6H11N3O

Vibrational wavenumbers, cm⁻¹: 28, 65, 72, 102, 158, 208, 232, 256, 278, 352, 387, 393, 419, 496, 510, 533, 550, 641, 784, 879, 912, 1000, 1028, 1072, 1075, 1123, 1166, 1192, 1204, 1211, 1280, 1297, 1311, 1316, 1378, 1423, 1447, 1450, 1466, 1486, 1491, 1505, 1506, 1519, 1773, 2128, 2954, 2959, 2978, 3062, 3070, 3072, 3082, 3122, 3129, 3135, 3244
Zero-point energy: 454.0 kJ/mol
Entropy at 298.15 K (vibrations below 60 cm^-1 counted as 60): 438.2 J/(mol K)
Rotational constants (GHz): 1.413, 1.298, 0.792

21
CN(C)CC(=O)CC=[N+]=[N-] C6H11N3O
H 0.950 -0.764 1.539
H -1.603 1.398 -0.143
H -0.018 -0.085 -2.488
H -0.203 -1.380 2.739
H 0.967 1.641 1.172
C 0.392 0.803 -2.009
H -0.176 1.683 -2.346
O -1.879 0.358 2.122
H -1.018 -3.113 1.064
C -1.057 -0.044 1.330
H 2.007 1.868 -0.236
C -1.010 0.474 -0.098
C -0.274 -2.365 0.851
C -0.062 -1.138 1.689
N 0.928 -2.618 -1.253
N 0.358 -2.506 -0.273
H -1.503 -0.273 -0.726
H 1.425 0.919 -2.330
N 0.353 0.641 -0.565
H 0.451 2.722 -0.132
C 0.973 1.779 0.091

## CN(C)CC(=O)CN[N+](=O)[O-], C5H11N3O3

Vibrational wavenumbers, cm⁻¹: 47, 67, 72, 77, 118, 163, 252, 258, 290, 324, 359, 404, 415, 476, 508, 540, 618, 655, 771, 790, 810, 866, 911, 1007, 1062, 1065, 1070, 1125, 1149, 1164, 1205, 1239, 1291, 1298, 1306, 1349, 1376, 1377, 1447, 1450, 1473, 1474, 1493, 1494, 1507, 1510, 1521, 1659, 1787, 2970, 2973, 2996, 3067, 3080, 3082, 3086, 3128, 3132, 3161, 3507
Zero-point energy: 471.8 kJ/mol
Entropy at 298.15 K (vibrations below 60 cm^-1 counted as 60): 449.6 J/(mol K)
Rotational constants (GHz): 1.427, 0.932, 0.676

22
CN(C)CC(=O)CN[N+](=O)[O-] C5H11N3O3
H -2.317 0.376 -0.350
H -0.324 -1.218 -1.680
N -0.650 -0.683 0.366
H -2.609 -0.611 1.086
C 0.045 0.862 -1.411
N 1.121 1.575 0.752
H 1.119 -0.844 -0.725
C -2.084 -0.572 0.134
H -0.557 2.398 -0.061
H -2.458 -1.382 -0.508
N 2.368 1.033 0.502
O 2.805 0.280 1.357
C -0.340 -1.954 1.010
H 0.914 2.761 -0.961
O -0.261 1.131 -2.547
C 0.075 -0.565 -0.893
H 0.726 -2.006 1.223
C 0.382 1.981 -0.427
H -0.620 -2.810 0.382
H 0.618 0.906 1.327
H -0.886 -2.024 1.949
O 2.932 1.367 -0.526

## CN(C)CC(=O)CS(C)(=O)=O, C6H13NO3S

Vibrational wavenumbers, cm⁻¹: 29, 48, 58, 116, 140, 158, 195, 245, 255, 268, 287, 350, 364, 394, 399, 442, 467, 505, 526, 635, 722, 776, 826, 886, 923, 974, 989, 1015, 1071, 1073, 1105, 1123, 1173, 1189, 1201, 1227, 1280, 1307, 1315, 1358, 1377, 1386, 1443, 1448, 1459, 1466, 1467, 1486, 1492, 1505, 1508, 1520, 1768, 2956, 2959, 2980, 3065, 3072, 3074, 3081, 3084, 3124, 3132, 3157, 3172, 3182
Zero-point energy: 519.0 kJ/mol
Entropy at 298.15 K (vibrations below 60 cm^-1 counted as 60): 470.1 J/(mol K)
Rotational constants (GHz): 1.735, 0.567, 0.506

24
CN(C)CC(=O)CS(C)(=O)=O C6H13NO3S
H -0.108 2.814 -2.106
H 0.721 1.257 -2.188
H 1.531 2.643 -1.439
H 0.408 0.675 1.408
H -0.934 3.629 -0.021
C -0.589 -1.111 -0.580
C -0.116 -3.540 0.717
S -1.173 -2.130 0.763
O -2.504 -2.547 0.441
C 0.806 0.821 0.400
H -0.554 -1.727 -1.475
O -0.917 -1.415 1.982
C 0.561 2.142 -1.571
C -0.280 2.945 0.517
H 0.919 -3.215 0.775
N -0.039 1.768 -0.301
C 0.780 -0.543 -0.254
H -0.306 -4.092 -0.198
H -0.387 -4.134 1.587
O 1.783 -1.187 -0.464
H -0.770 2.652 1.443
H 0.650 3.478 0.763
H 1.854 1.142 0.475
H -1.336 -0.324 -0.672